Computed proton affinities (isolated molecules, 298.15 K, ±0.02 eV)

CSCC(F)C=O:

| ion formed | atom | proton affinity (eV) |
| --- | --- | --- |
| C[SH+]CC(F)C=O | S | 8.530 |

C[Si](C)(C)C(C=O)CC#N:

| ion formed | atom | proton affinity (eV) |
| --- | --- | --- |
| C[Si](C)(C)C(C=O)CC#[NH+] | N | 8.558 |
| C[Si](C)(C)C(C=[OH+])CC#N | O | 8.496 |

C[Si](C)(C)C(C=O)CCCO:

| ion formed | atom | proton affinity (eV) |
| --- | --- | --- |
| C[Si](C)(C)C(C=[OH+])CCCO | O | 9.107 |

Cc1ccc(C(C)C=O)cc1:

| ion formed | atom | proton affinity (eV) |
| --- | --- | --- |
| Cc1ccc(C(C)C=[OH+])cc1 | O | 8.581 |